Vibrations (calculated, gas phase, harmonic)

C[C@@H]1CC[C@H](Cl)C1, C6H11Cl

Vibrational wavenumbers, cm⁻¹: 38, 179, 257, 306, 336, 358, 409, 573, 639, 725, 800, 856, 894, 930, 941, 982, 1010, 1030, 1069, 1112, 1160, 1190, 1215, 1246, 1277, 1293, 1320, 1341, 1342, 1359, 1385, 1414, 1481, 1491, 1504, 1506, 1508, 3030, 3034, 3039, 3055, 3057, 3107, 3108, 3112, 3114, 3122, 3130
Zero-point energy: 100.6 kcal/mol
Entropy at 298.15 K (vibrations below 60 cm^-1 counted as 60): 352.4 J/(mol K)
Rotational constants (GHz): 3.130, 1.716, 1.482

O[C@@H](/C=C/Cl)C1CC1, C6H9ClO

Vibrational wavenumbers, cm⁻¹: 64, 72, 162, 187, 259, 276, 290, 312, 440, 520, 609, 770, 802, 825, 836, 862, 939, 967, 1002, 1026, 1056, 1086, 1124, 1139, 1167, 1208, 1221, 1229, 1258, 1309, 1364, 1383, 1444, 1466, 1517, 1673, 3000, 3154, 3156, 3171, 3182, 3205, 3243, 3255, 3846
Zero-point energy: 87.3 kcal/mol
Entropy at 298.15 K (vibrations below 60 cm^-1 counted as 60): 389.7 J/(mol K)
Rotational constants (GHz): 4.579, 0.675, 0.636